Electron affinities of radicals, calculated (isolated molecules, 298.15 K, from a machine-learned potential, ±0.5 kcal/mol)

radical,anion,electron affinity (kcal/mol)
[CH2]C(=O)C(N)CCN,[CH2-]C(=O)C(N)CCN,48.1
CC(=O)[C](N)CCN,CC(=O)[C-](N)CCN,26.1
CC(=O)C([NH])CCN,CC(=O)C([NH-])CCN,33.8
CC(=O)C(N)CC[NH],CC(=O)C(N)CC[NH-],28.7